**Computed enthalpies of homolysis of O=CCCO (gas phase, 298.15 K, ±0.017 eV)**

| bond | radicals formed | enthalpy of homolysis (eV) |
| --- | --- | --- |
| C-C | [CH2]C=O + [CH2]O | 3.541 |
| C-C | [CH]=O + [CH2]CO | 3.714 |
| C-H | O=[C]CCO + [H] | 3.903 |
| C-H | O=C[CH]CO + [H] | 4.019 |
| C-H | O=CC[CH]O + [H] | 4.121 |
| C-O | [CH2]CC=O + [OH] | 4.150 |
| O-H | [O]CCC=O + [H] | 4.664 |